**Computed bond strengths (isolated molecules, 298.15 K, ±0.6 kcal/mol)**

**CC(=O)Nc1cc(C(C)C)nc(C(C)C)n1**

bond: radicals formed, bond dissociation enthalpy (kcal/mol)
- C-H: CC(=O)Nc1[c]c(C(C)C)nc(C(C)C)n1 + [H], 115.0
- C-N: CC([NH])=O + CC(C)c1c[c]nc(C(C)C)n1, 111.4
- N-H: CC(=O)[N]c1cc(C(C)C)nc(C(C)C)n1 + [H], 108.4
- C-H: [CH2]C(C)c1cc(NC(C)=O)nc(C(C)C)n1 + [H], 102.5
- C-H: [CH2]C(C)c1nc(NC(C)=O)cc(C(C)C)n1 + [H], 102.4
- C-C: CC(=O)Nc1cc(C(C)C)n[c]n1 + C[CH]C, 100.3
- C-C: CC(=O)Nc1c[c]nc(C(C)C)n1 + C[CH]C, 99.0
- C-H: [CH2]C(=O)Nc1cc(C(C)C)nc(C(C)C)n1 + [H], 97.9
- C-N: C[C]=O + CC(C)c1cc([NH])nc(C(C)C)n1, 91.0
- C-C: [CH3] + CC(C)c1cc(N[C]=O)nc(C(C)C)n1, 88.9
- C-H: C[C](C)c1cc(NC(C)=O)nc(C(C)C)n1 + [H], 86.8
- C-H: C[C](C)c1nc(NC(C)=O)cc(C(C)C)n1 + [H], 86.6
- C-C: C[CH]c1nc(NC(C)=O)cc(C(C)C)n1 + [CH3], 78.7
- C-C: C[CH]c1cc(NC(C)=O)nc(C(C)C)n1 + [CH3], 78.3

**COC(=O)COC(=S)CC=O**

- C-O: C[O] + O=[C]COC(=S)CC=O, 101.0
- C-H: [CH2]OC(=O)COC(=S)CC=O + [H], 100.2
- C-O: COC(=O)C[O] + O=CC[C]=S, 96.6
- C-H: COC(=O)[CH]OC(=S)CC=O + [H], 94.2
- C-C: CO[C]=O + [CH2]OC(=S)CC=O, 90.9
- C-O: [CH3] + [O]C(=O)COC(=S)CC=O, 90.4
- C-H: COC(=O)COC(=S)C[C]=O + [H], 89.5
- C-H: COC(=O)COC(=S)[CH]C=O + [H], 85.9
- C-C: COC(=O)CO[C]=S + [CH2]C=O, 82.9
- C-C: [CH2]C(=S)OCC(=O)OC + [CH]=O, 71.3
- C-O: [CH2]C(=O)OC + [O]C(=S)CC=O, 59.1

**O=C(Cc1cccs1)C(O)c1ccncc1**

- C-H: O=C(Cc1cc[c]s1)C(O)c1ccncc1 + [H], 117.9
- C-H: O=C(Cc1c[c]cs1)C(O)c1ccncc1 + [H], 115.7
- C-H: O=C(Cc1[c]ccs1)C(O)c1ccncc1 + [H], 115.5
- C-H: O=C(Cc1cccs1)C(O)c1[c]cncc1 + [H], 112.9
- C-H: O=C(Cc1cccs1)C(O)c1c[c]ncc1 + [H], 107.2
- O-H: [O]C(C(=O)Cc1cccs1)c1ccncc1 + [H], 106.3
- C-C: [CH2]C(=O)C(O)c1ccncc1 + [c]1cccs1, 101.9
- C-C: O=C([CH]O)Cc1cccs1 + [c]1ccncc1, 83.6
- C-O: O=C([CH]c1ccncc1)Cc1cccs1 + [OH], 82.0
- C-H: O=C([CH]c1cccs1)C(O)c1ccncc1 + [H], 79.1
- C-H: O=C(Cc1cccs1)[C](O)c1ccncc1 + [H], 76.2
- C-C: O=[C]C(O)c1ccncc1 + [CH2]c1cccs1, 72.7
- C-C: O=[C]Cc1cccs1 + O[CH]c1ccncc1, 70.6

**COP(=O)(OC)OCC(=O)CSC**

- O-P: CO[P](=O)OC + CSCC(=O)C[O], 111.7
- O-P: C[O] + CO[P](=O)OCC(=O)CSC, 111.3
- C-H: [CH2]OP(=O)(OC)OCC(=O)CSC + [H], 99.8
- C-H: [CH2]SCC(=O)COP(=O)(OC)OC + [H], 94.3
- C-O: [CH3] + COP([O])(=O)OCC(=O)CSC, 91.7
- C-H: COP(=O)(OC)O[CH]C(=O)CSC + [H], 90.1
- C-H: COP(=O)(OC)OCC(=O)[CH]SC + [H], 84.1
- C-O: COP([O])(=O)OC + [CH2]C(=O)CSC, 83.8
- C-C: [CH2]OP(=O)(OC)OC + CSC[C]=O, 83.0
- C-C: COP(=O)(OC)OC[C]=O + [CH2]SC, 77.1
- C-S: COP(=O)(OC)OCC(=O)C[S] + [CH3], 74.3
- C-S: [CH2]C(=O)COP(=O)(OC)OC + C[S], 67.4

**CN(C)c1ccc2c(C(N)=O)c[nH]c2c1**

- C-H: CN(C)c1ccc2c(C(N)=O)[c][nH]c2c1 + [H], 116.9
- C-H: CN(C)c1[c]c2[nH]cc(C(N)=O)c2cc1 + [H], 112.8
- C-H: CN(C)c1[c]cc2c(C(N)=O)c[nH]c2c1 + [H], 111.4
- C-H: CN(C)c1c[c]c2c(C(N)=O)c[nH]c2c1 + [H], 110.9
- C-C: CN(C)c1ccc2[c]c[nH]c2c1 + N[C]=O, 109.7
- N-H: CN(C)c1ccc2c(C([NH])=O)c[nH]c2c1 + [H], 108.4
- C-N: CN(C)c1ccc2c([C]=O)c[nH]c2c1 + [NH2], 96.3
- C-N: C[N]C + NC(=O)c1c[nH]c2c[c]ccc12, 94.2
- C-H: [CH2]N(C)c1ccc2c(C(N)=O)c[nH]c2c1 + [H], 90.1
- N-H: CN(C)c1ccc2c(c1)[N]C=C2C(N)=O + [H], 86.3
- C-N: [CH3] + C[N]c1ccc2c(C(N)=O)c[nH]c2c1, 67.7

**CSc1oc(OC(C)=O)cc1N(C)C**

- C-H: CSc1oc(OC(C)=O)[c]c1N(C)C + [H], 119.5
- C-O: CSc1o[c]cc1N(C)C + CC([O])=O, 105.2
- C-N: CSc1[c]cc(OC(C)=O)o1 + C[N]C, 100.2
- C-H: [CH2]C(=O)Oc1cc(N(C)C)c(SC)o1 + [H], 97.9
- C-H: [CH2]Sc1oc(OC(C)=O)cc1N(C)C + [H], 95.5
- C-C: CSc1oc(O[C]=O)cc1N(C)C + [CH3], 95.4
- C-H: [CH2]N(C)c1cc(OC(C)=O)oc1SC + [H], 91.2
- C-S: C[S] + CC(=O)Oc1cc(N(C)C)[c]o1, 86.9
- C-N: C[N]c1cc(OC(C)=O)oc1SC + [CH3], 65.3
- C-S: [CH3] + CC(=O)Oc1cc(N(C)C)c([S])o1, 51.6
- C-O: CSc1oc([O])cc1N(C)C + C[C]=O, 49.5

**COC(C)C#N**

- C-C: C[CH]OC + [C]#N, 113.9
- C-H: [CH2]C(C#N)OC + [H], 104.3
- C-H: [CH2]OC(C)C#N + [H], 98.2
- C-O: [CH3] + CC([O])C#N, 87.3
- C-H: CO[C](C)C#N + [H], 85.5
- C-C: CO[CH]C#N + [CH3], 79.0
- C-O: C[O] + C[CH]C#N, 76.5

**Fc1cc(S)n[nH]1**

- C-F: [F] + Sc1c[c][nH]n1, 127.9
- C-H: Fc1[c]c(S)n[nH]1 + [H], 122.6
- N-H: FC1=CC(S)=N[N]1 + [H], 94.0
- C-S: Fc1c[c]n[nH]1 + [SH], 91.7
- S-H: Fc1cc([S])n[nH]1 + [H], 81.4